## Computed geometry and vibrations (gas phase, Å, at the energy minimum)

### C#CC[C@H](O)/C=C/P(C)C, C8H13OP

23
C#CC[C@H](O)/C=C/P(C)C
C -1.6910 -2.7940 -1.1453
C -2.1709 -1.6987 -1.2981
C -2.6608 -0.3391 -1.5120
C -1.4998 0.6705 -1.4893
O -0.5500 0.3617 -2.4824
C -0.9114 0.7749 -0.1100
C 0.3799 0.6158 0.1839
P 0.9897 0.7145 1.8884
C 1.8731 -0.8978 1.9605
C 2.4441 1.8057 1.6124
H -1.2979 -3.7696 -1.0002
H -3.1558 -0.2798 -2.4809
H -3.3910 -0.0802 -0.7443
H -1.9090 1.6435 -1.7687
H -0.2773 -0.5514 -2.3419
H -1.6183 0.9865 0.6876
H 1.0844 0.4191 -0.6214
H 2.4549 -0.9491 2.8807
H 1.1459 -1.7081 1.9703
H 2.5439 -1.0307 1.1101
H 3.0603 1.4569 0.7821
H 2.1051 2.8184 1.4017
H 3.0516 1.8310 2.5167

Frequencies (harmonic, cm-1): 24, 49, 84, 106, 125, 165, 198, 207, 244, 268, 278, 315, 338, 377, 399, 409, 569, 644, 663, 680, 690, 723, 806, 818, 832, 846, 892, 912, 937, 968, 971, 1004, 1055, 1130, 1207, 1236, 1261, 1314, 1317, 1330, 1343, 1367, 1431, 1466, 1468, 1475, 1477, 1482, 1678, 2174, 3024, 3026, 3052, 3062, 3106, 3112, 3113, 3117, 3128, 3130, 3135, 3462, 3779
Zero-point energy: 5.145 eV
Entropy at 298.15 K (vibrations below 60 cm^-1 counted as 60): 469.3 J/(mol K)
Rotational constants (GHz): 1.892, 0.564, 0.492

### C#CC[C@H](O)/C=C\P(C)C, C8H13OP

23
C#CC[C@H](O)/C=C\P(C)C
C 1.3122 0.3372 -4.2887
C 0.9155 -0.1881 -3.2781
C 0.5187 -0.7851 -2.0055
C 1.3724 -0.2259 -0.8562
O 2.7519 -0.4302 -1.1082
C 1.0619 -0.9421 0.4215
C 0.1331 -0.5832 1.3133
P -0.9406 0.8761 1.1590
C -0.8486 1.4689 2.8956
C -2.5668 0.0192 1.2467
H 1.6327 0.7912 -5.1934
H -0.5317 -0.5716 -1.8040
H 0.6422 -1.8683 -2.0507
H 1.1509 0.8395 -0.7560
H 2.9464 -0.0527 -1.9715
H 1.6555 -1.8364 0.5816
H -0.0054 -1.2126 2.1900
H 0.1329 1.9015 3.0816
H -1.0233 0.6609 3.6079
H -1.5975 2.2453 3.0498
H -2.6095 -0.6838 2.0801
H -3.3560 0.7611 1.3671
H -2.7468 -0.5208 0.3182

Frequencies (harmonic, cm-1): 24, 30, 66, 110, 131, 162, 201, 216, 218, 271, 294, 337, 361, 387, 410, 483, 529, 612, 644, 662, 688, 724, 733, 738, 831, 872, 892, 926, 957, 969, 1004, 1041, 1050, 1107, 1189, 1244, 1282, 1301, 1315, 1328, 1358, 1381, 1439, 1466, 1467, 1467, 1477, 1481, 1668, 2170, 3024, 3026, 3041, 3051, 3100, 3104, 3112, 3113, 3127, 3131, 3153, 3460, 3797
Zero-point energy: 5.143 eV
Entropy at 298.15 K (vibrations below 60 cm^-1 counted as 60): 469.6 J/(mol K)
Rotational constants (GHz): 2.056, 0.531, 0.478

### O=C1NC(=O)[C@H](c2ccc(F)cc2)[C@@H]1CCO, C12H12FNO3

29
O=C1NC(=O)[C@H](c2ccc(F)cc2)[C@@H]1CCO
O 2.0258 3.1128 0.3508
C 1.3034 2.3175 -0.2054
N 0.3947 2.6458 -1.1859
C -0.2498 1.5584 -1.7595
O -1.1358 1.6342 -2.5682
C 0.4307 0.3121 -1.2077
C -0.4630 -0.8803 -1.0166
C -1.8140 -0.7541 -0.6968
C -2.5954 -1.8772 -0.4528
C -2.0066 -3.1256 -0.5342
F -2.7560 -4.2131 -0.2977
C -0.6733 -3.2918 -0.8590
C 0.0909 -2.1569 -1.1021
C 1.1961 0.8226 0.0438
C 0.4927 0.5233 1.3735
C 1.2764 0.9217 2.6199
O 1.2228 2.2976 2.9247
H 0.2134 3.5970 -1.4647
H 1.1757 0.0592 -1.9684
H -2.2717 0.2239 -0.6498
H -3.6436 -1.7942 -0.2084
H -0.2540 -4.2846 -0.9231
H 1.1357 -2.2695 -1.3621
H 2.2053 0.4115 0.0852
H 0.3194 -0.5537 1.4104
H -0.4884 1.0038 1.4032
H 0.8397 0.4112 3.4766
H 2.3129 0.5777 2.5277
H 1.7161 2.7709 2.2464

Frequencies (harmonic, cm-1): 29, 38, 48, 62, 131, 134, 161, 200, 219, 251, 277, 299, 368, 407, 421, 423, 472, 503, 535, 564, 569, 621, 644, 654, 663, 720, 736, 752, 781, 819, 830, 846, 863, 903, 926, 953, 966, 976, 1029, 1036, 1060, 1103, 1117, 1126, 1182, 1194, 1198, 1220, 1230, 1270, 1272, 1305, 1314, 1326, 1339, 1361, 1374, 1378, 1386, 1407, 1450, 1452, 1478, 1512, 1557, 1644, 1661, 1789, 1838, 2999, 3032, 3036, 3075, 3091, 3098, 3175, 3198, 3217, 3219, 3618, 3773
Zero-point energy: 6.193 eV
Entropy at 298.15 K (vibrations below 60 cm^-1 counted as 60): 509.8 J/(mol K)
Rotational constants (GHz): 0.808, 0.284, 0.237